Conformers (calculated, isolated molecules, atoms numbered as in the SMILES, hydrogens last, from a machine-learned potential, ±0.1 kcal/mol)

C#CC[C@@H]1N[C@H]1c1ccc(N)cc1

conformer: shape | energy above the lowest (kcal/mol)
1: C2-C3-C4-N5 38°; N5-C6-C7-C8 14°; C9-C10-N11-H22 -27° | 0.00
2: C2-C3-C4-N5 160°; N5-C6-C7-C8 13°; C9-C10-N11-H22 -27° | 1.53
3: C2-C3-C4-N5 157°; N5-C6-C7-C8 124°; C9-C10-N11-H22 27° | 1.56
4: C2-C3-C4-N5 -85°; N5-C6-C7-C8 -62°; C9-C10-N11-H22 157° | 2.40
5: C2-C3-C4-N5 48°; N5-C6-C7-C8 122°; C9-C10-N11-H22 157° | 3.10

C=C[C@@H](Br)O/C=C\[Si](C)(C)C

1: C1-C2-C3-Br4 -120°; C2-C3-O5-C6 169°; C3-O5-C6-C7 163°; C6-C7-Si8-C9 -175° | 0.00
2: C1-C2-C3-Br4 -122°; C2-C3-O5-C6 167°; C3-O5-C6-C7 157°; C6-C7-Si8-C9 64° | 0.01
3: C1-C2-C3-Br4 109°; C2-C3-O5-C6 167°; C3-O5-C6-C7 163°; C6-C7-Si8-C9 179° | 0.40
4: C1-C2-C3-Br4 10°; C2-C3-O5-C6 163°; C3-O5-C6-C7 158°; C6-C7-Si8-C9 -179° | 1.64

CCc1cn(C(C)(C)C)cn1

1: C1-C2-C3-C4 116°; C4-N5-C6-C7 -178° | 0.00
2: C1-C2-C3-C4 115°; C4-N5-C6-C7 -8° | 0.62